# Calculated reaction thermochemistry (gas phase, 298.15 K, machine-learned potential, ±0.7 kcal/mol)

reaction: type; ΔH (kcal/mol); ΔG (kcal/mol)
COc1c[nH]nn1 + O[N+](=O)[O-] = COc1nn[nH]c1[N+](=O)[O-] + O: nitration of the aromatic ring with nitric acid; -23.4; -22.0
COc1c[nH]nn1 + ClCl = ClCOc1c[nH]nn1 + Cl: chlorination of a saturated carbon; -29.4; -28.9
COc1cc(B(O)O)ccc1Cl + ClCl = OB(O)c1ccc(Cl)c(OCCl)c1 + Cl: chlorination of a saturated carbon; -30.6; -30.0
COc1cc(B(O)O)ccc1Cl + O[N+](=O)[O-] = COc1cc(B(O)O)c([N+](=O)[O-])cc1Cl + O: nitration of the aromatic ring with nitric acid; -31.4; -29.3